Reaction thermochemistry, calculated (isolated molecules, 298.15 K, from a machine-learned potential, ±3 kJ/mol):

| reaction | type | ΔH (kJ/mol) |
| --- | --- | --- |
| CP(C)C1CCN=N1 + chlorine, ClCl ⇌ CP(C)C1CC(Cl)N=N1 + hydrogen chloride, Cl | chlorination of a saturated carbon | -118 |
| CP(C)C1CCN=N1 + chlorine, ClCl ⇌ CP(CCl)C1CCN=N1 + hydrogen chloride, Cl | chlorination of a saturated carbon | -108 |
| CS(=O)(=O)C1CCN=N1 + chlorine, ClCl ⇌ O=S(=O)(CCl)C1CCN=N1 + hydrogen chloride, Cl | chlorination of a saturated carbon | -94 |
| CS(=O)(=O)C1CCN=N1 + chlorine, ClCl ⇌ CS(=O)(=O)C1N=NCC1Cl + hydrogen chloride, Cl | chlorination of a saturated carbon | -113 |
| CS(=O)C1CCN=N1 + chlorine, ClCl ⇌ O=S(CCl)C1CCN=N1 + hydrogen chloride, Cl | chlorination of a saturated carbon | -100 |
| CS(=O)C1CCN=N1 + chlorine, ClCl ⇌ CS(=O)C1(Cl)CCN=N1 + hydrogen chloride, Cl | chlorination of a saturated carbon | -121 |
| C[Si](C)(C)C1CCN=N1 + chlorine, ClCl ⇌ C[Si](C)(CCl)C1CCN=N1 + hydrogen chloride, Cl | chlorination of a saturated carbon | -106 |
| C[Si](C)(C)C1CCN=N1 + chlorine, ClCl ⇌ C[Si](C)(C)C1N=NCC1Cl + hydrogen chloride, Cl | chlorination of a saturated carbon | -127 |
| Cc1ccc(C2CCN=N2)cc1 + nitric acid, O[N+](=O)[O-] ⇌ Cc1ccc(C2CCN=N2)cc1[N+](=O)[O-] + water, O | nitration of the aromatic ring with nitric acid | -120 |
| Cc1ccc(C2CCN=N2)cc1 + chlorine, ClCl ⇌ Cc1ccc(C2N=NCC2Cl)cc1 + hydrogen chloride, Cl | chlorination of a saturated carbon | -121 |
| Cc1ccc(C2CCN=N2)cc1 + chlorine, ClCl ⇌ Cc1ccc(C2CC(Cl)N=N2)cc1 + hydrogen chloride, Cl | chlorination of a saturated carbon | -120 |
| Cc1ccc(C2CCN=N2)cc1 + chlorine, ClCl ⇌ Cc1ccc(C2CCN=N2)c(Cl)c1 + hydrogen chloride, Cl | chlorination of the aromatic ring | -126 |
| ClC1CCN=N1 ⇌ C1=CN=NC1 + hydrogen chloride, Cl | loss of hydrogen chloride | 39 |
| ClC1CCN=N1 + chlorine, ClCl ⇌ ClC1CC(Cl)N=N1 + hydrogen chloride, Cl | chlorination of a saturated carbon | -113 |
| ClC1CCN=N1 + chlorine, ClCl ⇌ ClC1(Cl)CCN=N1 + hydrogen chloride, Cl | chlorination of a saturated carbon | -111 |
| ClC1CCN=N1 + water, O ⇌ OC1CCN=N1 + hydrogen chloride, Cl | exchange of chlorine for hydroxyl | 6 |
| ClCC1CCN=N1 + methane, C ⇌ CC1CCN=N1 + chloromethane, CCl | exchange of groups with methane | 15 |
| ClCC1CCN=N1 ⇌ C=C1CCN=N1 + hydrogen chloride, Cl | loss of hydrogen chloride | 49 |
| ClCC1CCN=N1 + chlorine, ClCl ⇌ ClCC1N=NCC1Cl + hydrogen chloride, Cl | chlorination of a saturated carbon | -119 |
| ClCC1CCN=N1 + chlorine, ClCl ⇌ ClC(Cl)C1CCN=N1 + hydrogen chloride, Cl | chlorination of a saturated carbon | -112 |
| FC(F)C1CCN=N1 + methane, C ⇌ CC1CCN=N1 + FCF | exchange of groups with methane | 28 |
| FC(F)C1CCN=N1 + chlorine, ClCl ⇌ FC(F)C1N=NCC1Cl + hydrogen chloride, Cl | chlorination of a saturated carbon | -115 |
| FC(F)C1CCN=N1 + chlorine, ClCl ⇌ FC(F)C1CC(Cl)N=N1 + hydrogen chloride, Cl | chlorination of a saturated carbon | -116 |